A distorted molecule: calculated positions (bohr) and forces (hartree/bohr, ±0.00018); atoms in the order of the SMILES, hydrogens last

**CC(=O)CCC(=O)OC(=O)C[N+](=O)[O-]**

Energy above the relaxed shape: 0.0885 hartree

atom x y z Fx Fy Fz
C1 0.127 -6.367 -0.573 0.0580 -0.0508 0.0956
C2 -0.525 -3.786 -0.286 -0.0677 0.0070 -0.0764
O3 -0.003 -2.359 1.308 0.0313 0.0432 0.0644
C4 -2.331 -2.941 -2.410 0.1271 0.1219 -0.0165
C5 -3.238 -0.110 -1.996 -0.0429 -0.0480 -0.0194
C6 -1.209 1.725 -1.667 0.0538 0.0034 -0.0115
O7 0.835 1.619 -2.828 -0.0494 0.0138 0.0345
O8 -1.910 3.541 0.071 0.0383 0.0022 -0.0016
C9 0.095 5.017 1.312 -0.0345 -0.0064 -0.0262
O10 -0.468 7.085 1.952 0.0087 -0.0073 0.0021
C11 2.542 3.612 1.705 -0.0638 0.0123 0.0766
N12 3.770 5.063 3.918 -0.1613 -0.1667 0.0684
O13 5.433 6.242 3.456 0.1450 0.1190 -0.0249
O14 2.874 4.339 6.096 0.0243 0.0313 -0.0488
H15 0.858 -6.880 -2.288 0.0118 -0.0100 -0.0471
H16 1.706 -6.820 0.944 -0.0272 0.0078 -0.0303
H17 -1.363 -7.624 0.019 -0.0116 -0.0010 -0.0051
H18 -3.600 -4.186 -2.783 -0.0905 -0.0754 -0.0207
H19 -1.030 -2.835 -4.225 -0.0229 -0.0061 0.0331
H20 -4.520 -0.180 -0.379 0.0030 0.0099 -0.0013
H21 -4.404 0.476 -3.692 0.0127 -0.0057 0.0179
H22 2.072 1.680 2.233 0.0084 0.0013 0.0024
H23 3.690 3.803 0.240 0.0494 0.0044 -0.0654